A relaxed molecule, calculated positions (Å). Atoms in the order of the SMILES, hydrogens last

**C=C(/C=C/B(O)O)CF**

17
C=C(/C=C/B(O)O)CF
C 2.268 -1.339 -0.681
C 1.450 -0.545 0.025
C 0.077 -0.306 -0.412
C -0.827 0.464 0.218
B -2.262 0.666 -0.336
O -2.605 0.046 -1.508
O -3.112 1.463 0.381
C 1.956 0.142 1.256
F 1.276 -0.306 2.384
H 3.287 -1.520 -0.366
H 1.932 -1.819 -1.589
H -0.212 -0.804 -1.333
H -0.553 0.942 1.150
H -3.504 0.195 -1.799
H -3.988 1.568 0.007
H 3.014 -0.067 1.405
H 1.803 1.219 1.197